## Conformers of C[Si](C)(CF)c1ccccc1[C@H](N)C(N)=O, calculated (gas phase, atoms numbered as in the SMILES, hydrogens last, from a machine-learned potential, ±0.4 kJ/mol)

{"conformer": "1", "shape": "C1-Si2-C4-F5 -53°; C1-Si2-C6-C7 3°; C10-C11-C12-N13 48°; C11-C12-N13-H30 43°; C11-C12-C14-N15 104°", "energy_above_the_lowest_kj_per_mol": 0.0}
{"conformer": "2", "shape": "C1-Si2-C4-F5 176°; C1-Si2-C6-C7 -2°; C10-C11-C12-N13 67°; C11-C12-N13-H30 93°; C11-C12-C14-N15 124°", "energy_above_the_lowest_kj_per_mol": 0.3}
{"conformer": "3", "shape": "C1-Si2-C4-F5 -57°; C1-Si2-C6-C7 -20°; C10-C11-C12-N13 -139°; C11-C12-N13-H30 -167°; C11-C12-C14-N15 -25°", "energy_above_the_lowest_kj_per_mol": 1.3}
{"conformer": "4", "shape": "C1-Si2-C4-F5 62°; C1-Si2-C6-C7 -5°; C10-C11-C12-N13 76°; C11-C12-N13-H30 -37°; C11-C12-C14-N15 -54°", "energy_above_the_lowest_kj_per_mol": 4.4}
{"conformer": "5", "shape": "C1-Si2-C4-F5 -24°; C1-Si2-C6-C7 -112°; C10-C11-C12-N13 60°; C11-C12-N13-H30 79°; C11-C12-C14-N15 136°", "energy_above_the_lowest_kj_per_mol": 5.1}